Bond strengths (computed, isolated molecules, 298.15 K, some bonds left out, from a machine-learned potential, ±0.5 kcal/mol)

**C=CCSCOC(C)=O**

bond	radicals formed	bond dissociation enthalpy (kcal/mol)
C-C	[CH]=C + [CH2]SCOC(C)=O	94.6
C-S	[CH2]C=C + CC(=O)OC[S]	59.7
C-S	C=CC[S] + [CH2]OC(C)=O	73.7
C-O	[CH2]SCC=C + CC([O])=O	80.7
C-O	C=CCSC[O] + C[C]=O	96.7
C-C	C=CCSCO[C]=O + [CH3]	93.9
C-H	[CH]=CCSCOC(C)=O + [H]	112.0
C-H	C=[C]CSCOC(C)=O + [H]	109.5
C-H	C=C[CH]SCOC(C)=O + [H]	82.4
C-H	C=CCS[CH]OC(C)=O + [H]	94.6
C-H	[CH2]C(=O)OCSCC=C + [H]	98.5

**COC(=O)C(Cl)(Cc1cccc(NO)c1)C(Cl)c1ccccn1**

bond	radicals formed	bond dissociation enthalpy (kcal/mol)
C-O	[CH3] + [O]C(=O)C(Cl)(Cc1cccc(NO)c1)C(Cl)c1ccccn1	88.9
C-O	C[O] + O=[C]C(Cl)(Cc1cccc(NO)c1)C(Cl)c1ccccn1	100.9
C-C	CO[C]=O + ONc1cccc(C[C](Cl)C(Cl)c2ccccn2)c1	86.0
C-Cl	COC(=O)[C](Cc1cccc(NO)c1)C(Cl)c1ccccn1 + [Cl]	73.3
C-C	COC(=O)[C](Cl)C(Cl)c1ccccn1 + [CH2]c1cccc(NO)c1	69.8
C-C	[CH2]C(Cl)(C(=O)OC)C(Cl)c1ccccn1 + ONc1c[c]ccc1	104.0
C-N	COC(=O)C(Cl)(Cc1c[c]ccc1)C(Cl)c1ccccn1 + [NH]O	84.7
N-O	COC(=O)C(Cl)(Cc1cccc([NH])c1)C(Cl)c1ccccn1 + [OH]	50.2
C-C	COC(=O)[C](Cl)Cc1cccc(NO)c1 + Cl[CH]c1ccccn1	67.4
C-Cl	COC(=O)C(Cl)([CH]c1ccccn1)Cc1cccc(NO)c1 + [Cl]	71.0
C-C	COC(=O)C(Cl)([CH]Cl)Cc1cccc(NO)c1 + [c]1ccccn1	94.8
C-H	[CH2]OC(=O)C(Cl)(Cc1cccc(NO)c1)C(Cl)c1ccccn1 + [H]	101.4
C-H	COC(=O)C(Cl)([CH]c1cccc(NO)c1)C(Cl)c1ccccn1 + [H]	90.4
C-H	COC(=O)C(Cl)(Cc1[c]ccc(NO)c1)C(Cl)c1ccccn1 + [H]	113.8
C-H	COC(=O)C(Cl)(Cc1c[c]cc(NO)c1)C(Cl)c1ccccn1 + [H]	112.5
C-H	COC(=O)C(Cl)(Cc1cc[c]c(NO)c1)C(Cl)c1ccccn1 + [H]	114.4
N-H	COC(=O)C(Cl)(Cc1cccc([N]O)c1)C(Cl)c1ccccn1 + [H]	74.3
O-H	COC(=O)C(Cl)(Cc1cccc(N[O])c1)C(Cl)c1ccccn1 + [H]	71.3
C-H	COC(=O)C(Cl)(Cc1[c]c(NO)ccc1)C(Cl)c1ccccn1 + [H]	113.6
C-H	COC(=O)C(Cl)(Cc1cccc(NO)c1)[C](Cl)c1ccccn1 + [H]	88.2
C-H	COC(=O)C(Cl)(Cc1cccc(NO)c1)C(Cl)c1[c]cccn1 + [H]	114.0
C-H	COC(=O)C(Cl)(Cc1cccc(NO)c1)C(Cl)c1c[c]ccn1 + [H]	112.3
C-H	COC(=O)C(Cl)(Cc1cccc(NO)c1)C(Cl)c1cc[c]cn1 + [H]	113.6
C-H	COC(=O)C(Cl)(Cc1cccc(NO)c1)C(Cl)c1ccc[c]n1 + [H]	107.8

**C=C(C)CC(N)C#N**

bond	radicals formed	bond dissociation enthalpy (kcal/mol)
C-C	C=[C]CC(N)C#N + [CH3]	99.7
C-C	C=[C]C + [CH2]C(N)C#N	100.1
C-C	[CH2]C(=C)C + N#C[CH]N	61.2
C-N	C=C(C)C[CH]C#N + [NH2]	78.1
C-C	C=C(C)C[CH]N + [C]#N	111.3
C-H	[CH]=C(C)CC(N)C#N + [H]	112.2
C-H	[CH2]C(=C)CC(N)C#N + [H]	88.2
C-H	C=C(C)[CH]C(N)C#N + [H]	89.4
C-H	C=C(C)C[C](N)C#N + [H]	81.5
N-H	C=C(C)CC([NH])C#N + [H]	103.1

**C=C(C)C(=O)C(=O)O**

bond	radicals formed	bond dissociation enthalpy (kcal/mol)
C-C	C=[C]C(=O)C(=O)O + [CH3]	102.8
C-C	C=[C]C + O=[C]C(=O)O	96.8
C-C	C=C(C)[C]=O + O=[C]O	79.8
C-O	C=C(C)C(=O)[C]=O + [OH]	105.8
C-H	[CH]=C(C)C(=O)C(=O)O + [H]	110.8
C-H	[CH2]C(=C)C(=O)C(=O)O + [H]	90.9

**C#Cc1ncc[nH]1**

bond	radicals formed	bond dissociation enthalpy (kcal/mol)
C-C	[C]#C + [c]1ncc[nH]1	143.0
C-H	[C]#Cc1ncc[nH]1 + [H]	127.6
C-H	C#Cc1n[c]c[nH]1 + [H]	117.6
C-H	C#Cc1nc[c][nH]1 + [H]	120.3
N-H	C#CC1=NC=C[N]1 + [H]	93.6

**CC(CC[N+](=O)[O-])c1ccccc1**

bond	radicals formed	bond dissociation enthalpy (kcal/mol)
C-C	[CH3] + O=[N+]([O-])CC[CH]c1ccccc1	78.8
C-C	C[CH]c1ccccc1 + [CH2]C[N+](=O)[O-]	79.1
C-C	[CH2]C(C)c1ccccc1 + [CH2][N+](=O)[O-]	92.2
C-C	C[CH]CC[N+](=O)[O-] + [c]1ccccc1	102.3
C-H	[CH2]C(CC[N+](=O)[O-])c1ccccc1 + [H]	101.7
C-H	C[C](CC[N+](=O)[O-])c1ccccc1 + [H]	88.4
C-H	CC([CH]C[N+](=O)[O-])c1ccccc1 + [H]	99.8
C-H	CC(C[CH][N+](=O)[O-])c1ccccc1 + [H]	96.8
C-H	CC(CC[N+](=O)[O-])c1[c]cccc1 + [H]	111.8
C-H	CC(CC[N+](=O)[O-])c1c[c]ccc1 + [H]	112.5
C-H	CC(CC[N+](=O)[O-])c1cc[c]cc1 + [H]	113.0
C-N	[CH2]CC(C)c1ccccc1 + O=[N+][O-]	63.2